Effects of one substituent, computed (isolated molecules, 298.15 K, machine-learned potential, ±2 kJ/mol):

Bond dissociation enthalpy

substituent: molecule, product, bond dissociation enthalpy (kJ/mol)
acetamido: CC(=O)NCC(=O)C(=O)CS(C)(=O)=O, CC(=O)NCC(=O)C(=O)[CH]S(C)(=O)=O + [H], 408.6
isopropenyl: C=C(C)CC(=O)C(=O)CS(C)(=O)=O, C=C(C)CC(=O)C(=O)[CH]S(C)(=O)=O + [H], 411.9
tert-butyl: CC(C)(C)CC(=O)C(=O)CS(C)(=O)=O, CC(C)(C)CC(=O)C(=O)[CH]S(C)(=O)=O + [H], 412.7
cyclobutyl: CS(=O)(=O)CC(=O)C(=O)CC1CCC1, CS(=O)(=O)[CH]C(=O)C(=O)CC1CCC1 + [H], 413.6
allyl: C=CCCC(=O)C(=O)CS(C)(=O)=O, C=CCCC(=O)C(=O)[CH]S(C)(=O)=O + [H], 413.7
carboxymethyl: CS(=O)(=O)CC(=O)C(=O)CCC(=O)O, CS(=O)(=O)[CH]C(=O)C(=O)CCC(=O)O + [H], 413.9
H: CC(=O)C(=O)CS(C)(=O)=O, CC(=O)C(=O)[CH]S(C)(=O)=O + [H], 414.0
trifluoromethoxy: CS(=O)(=O)CC(=O)C(=O)COC(F)(F)F, CS(=O)(=O)[CH]C(=O)C(=O)COC(F)(F)F + [H], 415.0
methylsulfonyl: CS(=O)(=O)CC(=O)C(=O)CS(C)(=O)=O, CS(=O)(=O)[CH]C(=O)C(=O)CS(C)(=O)=O + [H], 419.8

Deprotonation enthalpy

substituent: molecule, product, deprotonation enthalpy (kJ/mol)
difluoromethyl: O=C(O)C(NC1CC1)C(F)F, O=C([O-])C(NC1CC1)C(F)F, 1389.8
carbamoyl: NC(=O)C(NC1CC1)C(=O)O, NC(=O)C(NC1CC1)C(=O)[O-], 1404.3
2-furyl: O=C(O)C(NC1CC1)c1ccco1, O=C([O-])C(NC1CC1)c1ccco1, 1405.0
4-aminophenyl: Nc1ccc(C(NC2CC2)C(=O)O)cc1, Nc1ccc(C(NC2CC2)C(=O)[O-])cc1, 1411.3
ethyl: CCC(NC1CC1)C(=O)O, CCC(NC1CC1)C(=O)[O-], 1420.9
H: O=C(O)CNC1CC1, O=C([O-])CNC1CC1, 1426.3

Proton affinity

substituent: molecule, product, proton affinity (kJ/mol)
cyano: CCc1ccc(C#N)nn1, CCc1ccc(C#N)[nH+]n1, 877.4
nitro: CCc1ccc([N+](=O)[O-])nn1, CCc1ccc([N+](=O)[O-])[nH+]n1, 877.8
trifluoromethyl: CCc1ccc(C(F)(F)F)nn1, CCc1ccc(C(F)(F)F)[nH+]n1, 893.7
fluoro: CCc1ccc(F)nn1, CCc1ccc(F)[nH+]n1, 896.0
methylsulfonyl: CCc1ccc(S(C)(=O)=O)nn1, CCc1ccc(S(C)(=O)=O)[nH+]n1, 903.4
formyl: CCc1ccc(C=O)nn1, CCc1ccc(C=O)[nH+]n1, 908.4
carboxy: CCc1ccc(C(=O)O)nn1, CCc1ccc(C(=O)O)[nH+]n1, 913.3
chloro: CCc1ccc(Cl)nn1, CCc1ccc(Cl)[nH+]n1, 913.4
carbamoyl: CCc1ccc(C(N)=O)nn1, CCc1ccc(C(N)=O)[nH+]n1, 916.8
bromo: CCc1ccc(Br)nn1, CCc1ccc(Br)[nH+]n1, 917.4
hydroxy: CCc1ccc(O)nn1, CCc1ccc(O)[nH+]n1, 921.8
acetyl: CCc1ccc(C(C)=O)nn1, CCc1ccc(C(C)=O)[nH+]n1, 926.4
mercapto: CCc1ccc(S)nn1, CCc1ccc(S)[nH+]n1, 930.1
H: CCc1cccnn1, CCc1ccc[nH+]n1, 934.5
ethynyl: C#Cc1ccc(CC)nn1, C#Cc1ccc(CC)n[nH+]1, 938.9
methoxy: CCc1ccc(OC)nn1, CCc1ccc(OC)[nH+]n1, 942.2
methoxycarbonyl: CCc1ccc(C(=O)OC)nn1, CCc1ccc(C(=O)OC)[nH+]n1, 944.4
methylthio: CCc1ccc(SC)nn1, CCc1ccc(SC)[nH+]n1, 949.0
acetoxy: CCc1ccc(OC(C)=O)nn1, CCc1ccc(OC(C)=O)[nH+]n1, 950.1
vinyl: C=Cc1ccc(CC)nn1, C=Cc1ccc(CC)n[nH+]1, 953.5
methyl: CCc1ccc(C)nn1, CCc1ccc(C)[nH+]n1, 955.4
hydroxymethyl: CCc1ccc(CO)nn1, CCc1ccc(CO)[nH+]n1, 958.0
amino: CCc1ccc(N)nn1, CCc1ccc(N)[nH+]n1, 963.5
cyclopropyl: CCc1ccc(C2CC2)nn1, CCc1ccc(C2CC2)[nH+]n1, 963.6
acetamido: CCc1ccc(NC(C)=O)nn1, CCc1ccc(NC(C)=O)[nH+]n1, 964.2
isopropyl: CCc1ccc(C(C)C)nn1, CCc1ccc(C(C)C)[nH+]n1, 964.8
phenyl: CCc1ccc(-c2ccccc2)nn1, CCc1ccc(-c2ccccc2)[nH+]n1, 966.5
tert-butyl: CCc1ccc(C(C)(C)C)nn1, CCc1ccc(C(C)(C)C)[nH+]n1, 971.2
benzyl: CCc1ccc(Cc2ccccc2)nn1, CCc1ccc(Cc2ccccc2)[nH+]n1, 976.0
aminomethyl: CCc1ccc(CN)nn1, CCc1ccc(CN)[nH+]n1, 983.1
dimethylamino: CCc1ccc(N(C)C)nn1, CCc1ccc(N(C)C)[nH+]n1, 991.7